Reaction enthalpies from bond strengths (computed, gas phase, 298.15 K, bond dissociation enthalpies in kJ/mol, machine-learned potential, ±3 kJ/mol):

O=C(OCC(F)(F)F)c1ccccc1 + methane, C -> CC(=O)OCC(F)(F)F + benzene, c1ccccc1: ΔH 22 kJ/mol
  broken: C-C in O=C(OCC(F)(F)F)c1ccccc1 458, C-H in methane, C 438
  formed: C-C in CC(=O)OCC(F)(F)F 403, C-H in benzene, c1ccccc1 471

O=C(OCC1CC1)c1cccc(O)c1 + hydrogen chloride, Cl -> O=C(OC(Cl)C1CC1)c1cccc(O)c1 + hydrogen, [H][H]: ΔH 57 kJ/mol
  broken: C-H in O=C(OCC1CC1)c1cccc(O)c1 403, Cl-H in hydrogen chloride, Cl 431
  formed: C-Cl in O=C(OC(Cl)C1CC1)c1cccc(O)c1 342, H-H in hydrogen, [H][H] 435

O=C(OCCO)c1cccc(C(F)(F)F)c1 + chloromethane, CCl -> methane, C + O=C(OCC(O)Cl)c1cccc(C(F)(F)F)c1: ΔH -39 kJ/mol
  broken: H-C in O=C(OCCO)c1cccc(C(F)(F)F)c1 382, C-Cl in chloromethane, CCl 350
  formed: H-C in methane, C 438, C-Cl in O=C(OCC(O)Cl)c1cccc(C(F)(F)F)c1 333